## Conformers of COC(=O)[C@H]1C[C@H]1/C=C\S(C)(=O)=O (calculated, isolated molecules, atoms numbered as in the SMILES, hydrogens last, from a machine-learned potential, ±0.4 kJ/mol)

conformer	shape	relative energy (kJ/mol)
1	C1-O2-C3-O4 -1°; O2-C3-C5-C6 159°; C6-C7-C8-C9 -148°; C8-C9-S10-C11 100°	0.00
2	C1-O2-C3-O4 0°; O2-C3-C5-C6 160°; C6-C7-C8-C9 -150°; C8-C9-S10-C11 107°	0.10
3	C1-O2-C3-O4 1°; O2-C3-C5-C6 158°; C6-C7-C8-C9 -147°; C8-C9-S10-C11 -99°	0.16
4	C1-O2-C3-O4 1°; O2-C3-C5-C6 159°; C6-C7-C8-C9 -147°; C8-C9-S10-C11 -110°	0.28
5	C1-O2-C3-O4 1°; O2-C3-C5-C6 158°; C6-C7-C8-C9 -153°; C8-C9-S10-C11 -82°	0.38